Bond lengths and angles of N#CC[C@](N)(O)CF (computed, isolated molecules, atoms numbered as in the SMILES, hydrogens last):

bond,length (Å)
N1#C2,1.156
C2-C3,1.460
C3-C4,1.536
C4-N5,1.428
C4-O6,1.418
C4-C7,1.519
C7-F8,1.390

angle,value (degrees)
N1-C2-C3,177.6
C2-C3-C4,111.3
C3-C4-N5,109.7
C3-C4-O6,110.2
C3-C4-C7,109.5
N5-C4-O6,110.5
N5-C4-C7,107.6
O6-C4-C7,109.3
C4-C7-F8,108.7